Geometry (computed, isolated molecules, Å, at the energy minimum)

**C[C@H](COC(F)(F)F)OC(=O)CCN, C7H12F3NO3**

Rotational constants (GHz): 1.249, 0.280, 0.248

26
C7H12F3NO3
H -1.37 0.59 -1.10
O -0.73 0.20 0.83
C -1.36 -0.23 -0.39
H 0.50 -1.00 -1.14
O -1.12 -1.74 -2.19
O 0.65 1.52 -0.36
H -0.02 1.96 2.61
H -3.27 -1.05 -0.91
H 1.09 0.59 2.58
C 1.98 2.44 1.95
H -3.32 0.16 0.38
C -2.76 -0.67 -0.03
F -1.19 -2.99 -3.94
C 0.26 1.10 0.71
C -0.54 -2.77 -2.81
N 3.11 1.76 1.32
H 2.94 1.68 0.33
H -0.50 -2.20 -0.26
H 2.28 2.73 2.95
F 0.74 -2.53 -3.11
H 3.96 2.31 1.43
H 1.67 3.35 1.42
F -0.56 -3.89 -2.08
C -0.51 -1.35 -0.95
C 0.80 1.50 2.05
H -2.72 -1.47 0.72

**C[C@H](COC(F)(F)F)OC(=O)C[S@@](C)=O, C7H11F3O4S**

Rotational constants (GHz): 1.206, 0.209, 0.203

26
C7H11F3O4S
C -1.53 -1.94 -3.36
F -0.26 0.74 4.83
H 2.03 1.21 -0.85
H -0.33 -2.60 0.04
H -1.95 -2.52 -0.71
C 0.26 1.19 0.37
F 1.29 2.13 4.28
H -1.17 -2.04 -4.39
C -0.94 -2.11 -0.71
O 0.93 -1.52 -2.51
H 0.53 1.47 -1.74
H -1.78 -0.91 -3.13
O -1.76 0.12 -1.02
C 0.68 0.99 3.94
H 1.19 2.77 -0.74
H -0.72 1.66 0.42
F 1.61 0.03 4.03
C -0.96 -0.62 -0.52
C 1.00 1.38 1.66
C 1.06 1.69 -0.81
H 1.31 2.43 1.76
H -2.38 -2.60 -3.21
S -0.17 -2.49 -2.33
O 0.07 -0.24 0.25
O 0.11 1.05 2.73
H 1.88 0.74 1.69

**C[C@H](COC(F)(F)F)OC(=O)Cc1ccco1, C10H11F3O4**

Rotational constants (GHz): 0.565, 0.402, 0.289

28
C10H11F3O4
C -1.68 0.11 -1.29
H -1.08 3.43 -0.50
H 2.94 0.59 2.43
H 0.77 -3.07 1.64
C 2.22 -0.42 0.65
O 0.35 1.23 -0.62
C 1.29 0.66 -1.38
O 1.54 -1.58 0.43
O -1.99 -0.26 0.07
C 1.85 -1.38 2.63
H -1.07 -0.66 -1.75
C 1.32 -2.15 1.65
H -2.61 0.23 -1.85
H 3.24 -0.14 -1.22
C 2.43 -0.25 1.97
F -3.55 -1.74 -0.51
O 1.16 0.40 -2.54
C -2.45 -1.51 0.22
C -0.94 1.43 -1.24
F -2.74 -1.70 1.49
C 2.54 0.38 -0.56
C -1.64 2.50 -0.45
H -1.75 2.20 0.59
H 1.82 -1.59 3.68
H -0.77 1.73 -2.28
H 2.98 1.32 -0.25
H -2.64 2.67 -0.87
F -1.55 -2.44 -0.15

**C[C@H](COc1ccccc1)OC(=O)CB(O)O, C11H15BO5**

Rotational constants (GHz): 0.673, 0.284, 0.209

32
C11H15BO5
H 0.67 3.00 2.92
H 1.98 1.08 -2.30
H 1.18 0.71 2.13
O -3.80 -1.88 1.82
B -2.72 -1.07 1.61
C 0.83 -2.54 -2.99
C 1.01 -0.67 -1.50
H 0.07 -2.52 -0.97
H -3.81 -2.62 1.21
H 0.44 3.54 1.25
C 0.59 -1.98 -1.75
O -0.55 0.63 3.70
C 0.98 2.84 1.89
C 1.49 -1.82 -3.98
O 0.73 -0.19 -0.24
H -3.07 0.05 3.50
O -0.73 1.16 1.52
H 2.05 3.05 1.82
C 0.69 1.42 1.47
H -3.19 1.01 2.02
C 1.08 1.15 0.04
C -2.62 0.23 2.52
H -1.11 -0.78 0.50
H 1.68 -2.27 -4.95
H 2.40 0.05 -4.48
H 0.51 -3.56 -3.18
C -1.21 0.70 2.70
C 1.66 0.07 -2.48
C 1.90 -0.52 -3.72
H 0.55 1.83 -0.63
H 2.16 1.30 -0.07
O -1.84 -1.40 0.64

**C[C@H](COc1ccccc1)OC(=O)CC1CCC1, C15H20O3**

Rotational constants (GHz): 0.730, 0.215, 0.195

38
C15H20O3
C 2.27 0.76 2.93
H 3.07 -2.17 1.05
H -0.07 0.75 -0.43
C -0.03 0.25 -1.40
C -3.91 0.45 0.24
H 0.84 0.61 -1.95
O 0.05 -1.07 1.44
C 2.39 -1.59 1.67
H 1.21 0.74 2.70
H 2.40 0.72 4.01
H 2.15 -2.17 2.57
H 1.23 -1.63 -3.00
C -3.42 1.03 -2.43
C 0.31 -1.98 -2.52
H -0.53 -1.79 -3.19
H -0.78 -1.64 -0.69
C -4.71 1.13 -1.92
H 2.43 2.76 1.88
C -2.61 0.34 -0.26
C -4.96 0.84 -0.58
H -1.82 0.02 0.41
O -1.15 0.59 -2.20
H 3.92 2.17 2.64
H -5.97 0.91 -0.19
C 3.28 0.84 1.03
H 2.48 0.85 0.28
C 3.04 -0.27 2.08
H 0.39 -3.05 -2.36
H 3.99 -0.51 2.57
C 3.00 1.87 2.14
C 0.10 -1.26 -1.22
C 1.10 -1.37 0.93
H -3.21 1.26 -3.46
H -4.10 0.21 1.28
H -5.52 1.43 -2.57
O 1.26 -1.50 -0.40
C -2.37 0.64 -1.59
H 4.24 0.87 0.52

**C[C@H](COc1ccccc1)OC(=O)CF, C11H13FO3**

Rotational constants (GHz): 1.156, 0.293, 0.248

28
C11H13FO3
C 0.04 -0.16 1.81
H 1.30 -1.17 4.80
C 0.17 0.08 -1.45
H 0.13 -1.22 -3.16
H 0.02 3.55 -3.33
C -0.22 -1.41 1.25
H 1.13 -1.79 -1.82
C 0.61 -2.48 3.24
C 0.82 -0.91 -2.38
H 0.79 0.88 3.52
O -0.24 1.21 -2.25
C -0.38 2.37 -1.60
F -0.94 4.64 -1.94
H 0.88 0.43 -0.70
C 0.59 -0.09 3.09
C 0.06 -2.57 1.97
H -1.57 0.29 -0.19
C 0.88 -1.24 3.81
O -0.21 2.54 -0.42
C -0.77 3.45 -2.58
H -1.70 3.16 -3.08
C -1.07 -0.48 -0.78
H -0.15 -3.53 1.51
H -1.76 -0.84 -1.54
H -0.16 0.76 1.27
H 1.70 -0.47 -2.85
O -0.77 -1.61 0.01
H 0.83 -3.39 3.79